Computed vibrations (isolated molecules, harmonic)

**C=CCOC/C=C/[N+](=O)[O-], C6H9NO3**

Harmonic vibrations (cm^-1): 24, 55, 75, 112, 137, 160, 247, 254, 298, 369, 441, 528, 580, 680, 686, 778, 850, 915, 931, 957, 970, 989, 1017, 1028, 1049, 1070, 1157, 1196, 1252, 1269, 1299, 1308, 1316, 1387, 1394, 1428, 1464, 1499, 1506, 1589, 1694, 1719, 2978, 3008, 3017, 3101, 3143, 3164, 3199, 3239, 3279
Zero-point energy: 94.1 kcal/mol
Entropy at 298.15 K (vibrations below 60 cm^-1 counted as 60): 430.2 J/(mol K)
Rotational constants (GHz): 4.411, 0.457, 0.435

**C=CCOC/C=C\[N+](=O)[O-], C6H9NO3**

Harmonic vibrations (cm^-1): 32, 41, 62, 100, 132, 179, 268, 318, 365, 372, 432, 469, 623, 642, 685, 785, 822, 927, 932, 955, 957, 978, 1011, 1027, 1047, 1075, 1146, 1188, 1226, 1258, 1303, 1315, 1352, 1388, 1399, 1417, 1463, 1489, 1500, 1583, 1694, 1709, 3006, 3011, 3054, 3099, 3144, 3163, 3186, 3239, 3261
Zero-point energy: 94.1 kcal/mol
Entropy at 298.15 K (vibrations below 60 cm^-1 counted as 60): 429.3 J/(mol K)
Rotational constants (GHz): 2.919, 0.575, 0.499

**C[C@@H](CC(F)(F)F)N(C)C, C6H12F3N**

Harmonic vibrations (cm^-1): 24, 80, 105, 143, 237, 242, 249, 274, 301, 306, 334, 378, 437, 493, 526, 545, 580, 670, 807, 855, 890, 911, 1004, 1050, 1072, 1087, 1121, 1152, 1166, 1195, 1200, 1246, 1290, 1307, 1313, 1375, 1391, 1414, 1427, 1447, 1475, 1483, 1492, 1500, 1502, 1512, 1519, 1526, 2955, 2967, 3047, 3058, 3074, 3076, 3082, 3120, 3122, 3125, 3136, 3139
Zero-point energy: 115.2 kcal/mol
Entropy at 298.15 K (vibrations below 60 cm^-1 counted as 60): 428.9 J/(mol K)
Rotational constants (GHz): 2.506, 0.681, 0.675

**CC(=O)N[C@@H]1CC[C@@H](C(C)C)C1, C10H19NO**

Harmonic vibrations (cm^-1): 33, 36, 50, 63, 108, 127, 176, 197, 232, 248, 283, 338, 357, 368, 395, 429, 455, 469, 608, 627, 636, 735, 796, 833, 894, 900, 930, 931, 943, 972, 989, 997, 1003, 1018, 1059, 1076, 1088, 1095, 1141, 1171, 1201, 1203, 1241, 1260, 1273, 1296, 1303, 1312, 1333, 1347, 1353, 1360, 1392, 1398, 1405, 1409, 1421, 1480, 1488, 1493, 1494, 1494, 1501, 1511, 1514, 1519, 1544, 1742, 2985, 3004, 3025, 3028, 3038, 3050, 3057, 3059, 3093, 3095, 3096, 3099, 3101, 3115, 3116, 3130, 3143, 3147, 3653
Zero-point energy: 176.0 kcal/mol
Entropy at 298.15 K (vibrations below 60 cm^-1 counted as 60): 489.3 J/(mol K)
Rotational constants (GHz): 1.961, 0.434, 0.418

**C=CCC(=O)C(=O)CP(C)C, C8H13O2P**

Harmonic vibrations (cm^-1): 27, 54, 65, 81, 96, 147, 179, 200, 216, 232, 260, 275, 310, 367, 410, 457, 520, 534, 604, 654, 704, 725, 736, 797, 826, 846, 909, 929, 938, 951, 957, 972, 1021, 1027, 1111, 1174, 1196, 1248, 1289, 1324, 1325, 1333, 1338, 1445, 1450, 1463, 1468, 1474, 1477, 1487, 1685, 1736, 1761, 3030, 3033, 3077, 3077, 3116, 3121, 3128, 3132, 3142, 3147, 3148, 3165, 3242
Zero-point energy: 122.0 kcal/mol
Entropy at 298.15 K (vibrations below 60 cm^-1 counted as 60): 484.6 J/(mol K)
Rotational constants (GHz): 1.314, 0.688, 0.631

**O=C(O)[C@@H](CCO)CCCO, C7H14O4**

Harmonic vibrations (cm^-1): 35, 51, 63, 93, 125, 156, 194, 212, 264, 282, 296, 314, 406, 494, 507, 520, 549, 588, 634, 745, 784, 797, 870, 886, 918, 970, 1013, 1051, 1081, 1097, 1108, 1123, 1144, 1162, 1196, 1230, 1239, 1264, 1286, 1318, 1337, 1363, 1371, 1393, 1401, 1403, 1417, 1430, 1459, 1480, 1489, 1497, 1518, 1538, 1787, 3010, 3015, 3037, 3038, 3051, 3057, 3086, 3089, 3097, 3103, 3111, 3761, 3786, 3860
Zero-point energy: 135.9 kcal/mol
Entropy at 298.15 K (vibrations below 60 cm^-1 counted as 60): 464.1 J/(mol K)
Rotational constants (GHz): 1.435, 0.696, 0.601